Electron affinities of radicals, computed (gas phase, 298.15 K, machine-learned potential, ±0.5 kcal/mol)

{"radical": "[NH]CCCCCCBr", "anion": "[NH-]CCCCCCBr", "electron_affinity_kcal_per_mol": 25.3}
{"radical": "[NH]CCCCCCCN", "anion": "[NH-]CCCCCCCN", "electron_affinity_kcal_per_mol": 23.3}